Acidities of C#CC(=C=O)CCO (computed, isolated molecules, 298.15 K, ±1.9 kJ/mol)

ion formed: atom, deprotonation enthalpy (kJ/mol)
- [C-]#CC(=C=O)CCO: C, 1519
- C#CC(=C=O)CC[O-]: O, 1544